## Calculated isomers (isolated molecules, 298.15 K)

### C13H18N2O2 (±0.03 eV)

isomer	ΔH relative to the lowest isomer listed (eV)
COC(=O)c1cc(C2CC2)nc(C(C)(C)C)n1	1.701
CN[C@H]1CCCCCc2ccc([N+](=O)[O-])cc21	4.106
COc1ccc([C@H](N)C(=O)NCC2CC2)cc1	2.255
CC(C)(C)[C@H](NC(=O)c1ccccc1)C(N)=O	0.000
Cc1ncnc2c1C[C@H]1CCCO[C@@H]1CCO2	1.701
CC(=O)CN(C)c1c(O)ccc2c1N[C@H](C)C2	1.613
CC(=O)Nc1cccc(C(=O)NCC(C)C)c1	0.197
CO/C(CCc1ccccc1)=N/CNC(C)=O	1.319

### C10H19NO2S3 (±0.011 eV)

isomer	ΔH relative to the lowest isomer listed (eV)
CS(=O)(=O)[C@H]1CC[C@H]2SCNC[C@@H]2CCS1	0.148
CS(=O)(=O)[C@H]1CC[C@@H]2SCNC[C@H]2CCS1	0.000
CS(=O)(=O)[C@H]1CC[C@@H]2SCNC[C@@H]2CCS1	0.233
CS(=O)(=O)[C@H]1CC[C@H]2SCNC[C@H]2CCS1	0.093

### C17H30N2OS (±0.013 eV)

isomer	ΔH relative to the lowest isomer listed (eV)
O=C(C[C@H]1CCCCCN1)[C@H]1C[C@@H]2CCCN[C@@H]2CCS1	0.268
O=C(C[C@H]1CCCCCN1)[C@H]1C[C@H]2CCCN[C@H]2CCS1	0.020
O=C(C[C@H]1CCCCCN1)[C@H]1C[C@H]2CCCN[C@@H]2CCS1	0.000
O=C(C[C@H]1CCCCCN1)[C@H]1C[C@@H]2CCCN[C@H]2CCS1	0.069